Vibrations, calculated (gas phase, harmonic):

CC(C)C/N=C\CF, C6H12FN

Vibrational wavenumbers, cm⁻¹: 14, 75, 103, 129, 227, 234, 264, 315, 385, 405, 436, 466, 640, 769, 857, 916, 932, 951, 986, 1017, 1059, 1086, 1094, 1152, 1175, 1212, 1269, 1283, 1323, 1354, 1375, 1404, 1407, 1415, 1421, 1466, 1492, 1496, 1500, 1511, 1520, 1714, 2972, 3023, 3025, 3027, 3044, 3045, 3093, 3096, 3101, 3113, 3123, 3126
Zero-point energy: 458.4 kJ/mol
Entropy at 298.15 K (vibrations below 60 cm^-1 counted as 60): 403.2 J/(mol K)
Rotational constants (GHz): 5.023, 0.780, 0.728

C=C[C@H](OC/C=C/C(F)(F)F)Oc1ccccc1, C13H13F3O2

Vibrational wavenumbers, cm⁻¹: 8, 21, 38, 46, 62, 85, 101, 126, 145, 186, 222, 229, 263, 288, 339, 388, 405, 410, 419, 447, 517, 531, 567, 569, 604, 620, 666, 700, 703, 766, 781, 809, 836, 842, 872, 907, 924, 960, 972, 980, 988, 999, 1014, 1016, 1042, 1050, 1057, 1082, 1105, 1152, 1170, 1171, 1175, 1190, 1203, 1263, 1275, 1297, 1313, 1324, 1325, 1348, 1359, 1364, 1398, 1427, 1473, 1493, 1507, 1532, 1638, 1651, 1700, 1748, 3008, 3049, 3072, 3149, 3179, 3185, 3186, 3192, 3205, 3213, 3222, 3228, 3244
Zero-point energy: 624.1 kJ/mol
Entropy at 298.15 K (vibrations below 60 cm^-1 counted as 60): 560.5 J/(mol K)
Rotational constants (GHz): 0.491, 0.227, 0.171

CC(C)CC(O)(O)C(=O)O, C6H12O4

Vibrational wavenumbers, cm⁻¹: 48, 77, 104, 169, 217, 228, 241, 259, 282, 331, 336, 390, 418, 436, 481, 509, 578, 611, 641, 763, 808, 848, 886, 934, 979, 983, 1030, 1068, 1120, 1161, 1181, 1207, 1213, 1272, 1324, 1345, 1377, 1399, 1407, 1417, 1426, 1476, 1485, 1498, 1503, 1513, 1526, 1796, 3027, 3031, 3052, 3058, 3100, 3104, 3109, 3112, 3114, 3724, 3766, 3815
Zero-point energy: 486.4 kJ/mol
Entropy at 298.15 K (vibrations below 60 cm^-1 counted as 60): 432.2 J/(mol K)
Rotational constants (GHz): 1.879, 0.983, 0.859

CC(=O)N(C)CCC(=O)O, C6H11NO3

Vibrational wavenumbers, cm⁻¹: 29, 44, 49, 112, 142, 163, 190, 204, 309, 348, 417, 472, 505, 537, 591, 608, 634, 665, 736, 816, 919, 971, 1013, 1058, 1065, 1068, 1150, 1160, 1182, 1241, 1267, 1316, 1360, 1392, 1409, 1428, 1448, 1466, 1468, 1479, 1489, 1504, 1507, 1534, 1715, 1808, 3050, 3052, 3060, 3075, 3118, 3122, 3124, 3134, 3151, 3173, 3772
Zero-point energy: 459.5 kJ/mol
Entropy at 298.15 K (vibrations below 60 cm^-1 counted as 60): 440.9 J/(mol K)
Rotational constants (GHz): 2.172, 0.839, 0.747

C#C[C@H]1CCC[C@@H](c2ccccc2)O1, C13H14O

Vibrational wavenumbers, cm⁻¹: 18, 73, 84, 116, 147, 231, 253, 282, 298, 343, 408, 408, 442, 512, 523, 544, 585, 628, 640, 644, 675, 710, 766, 829, 844, 860, 880, 913, 931, 941, 969, 989, 1006, 1018, 1047, 1054, 1076, 1088, 1117, 1126, 1135, 1172, 1186, 1197, 1223, 1240, 1287, 1319, 1327, 1334, 1346, 1362, 1376, 1388, 1393, 1417, 1477, 1486, 1487, 1500, 1534, 1634, 1656, 2183, 2962, 2968, 3024, 3038, 3049, 3086, 3092, 3104, 3166, 3182, 3192, 3203, 3210, 3464
Zero-point energy: 618.6 kJ/mol
Entropy at 298.15 K (vibrations below 60 cm^-1 counted as 60): 454.7 J/(mol K)
Rotational constants (GHz): 1.415, 0.397, 0.339